Calculated vibrations of CC(=O)C(=O)c1cnc[nH]1, C6H6N2O2 (gas phase, harmonic)

Frequencies (harmonic, cm-1): 45, 92, 125, 175, 177, 272, 343, 397, 426, 600, 614, 618, 653, 724, 735, 863, 882, 901, 934, 993, 1035, 1064, 1122, 1160, 1248, 1252, 1338, 1370, 1404, 1445, 1464, 1469, 1484, 1584, 1708, 1759, 3060, 3132, 3178, 3266, 3271, 3628
Zero-point energy: 74.4 kcal/mol
Entropy at 298.15 K (vibrations below 60 cm^-1 counted as 60): 392.8 J/(mol K)
Rotational constants (GHz): 3.201, 0.943, 0.732